Isomers (computed, gas phase, 298.15 K, machine-learned potential, ±1 kJ/mol)

**C7H12BrFN2O**

{"isomer": "F[C@H]1NC[C@H](Br)[C@@H]2NCOC[C@H]21", "enthalpy_above_the_lowest_of_these_kj_per_mol": 17.3}
{"isomer": "F[C@H]1NC[C@@H](Br)[C@H]2NCOC[C@H]21", "enthalpy_above_the_lowest_of_these_kj_per_mol": 12.4}
{"isomer": "F[C@H]1NC[C@@H](Br)[C@H]2NCOC[C@@H]21", "enthalpy_above_the_lowest_of_these_kj_per_mol": 7.5}
{"isomer": "F[C@H]1NC[C@H](Br)[C@H]2NCOC[C@@H]21", "enthalpy_above_the_lowest_of_these_kj_per_mol": 0.0}

**C13H12O3**

{"isomer": "C(=C\\c1ccco1)/OCOc1ccccc1", "enthalpy_above_the_lowest_of_these_kj_per_mol": 2.2}
{"isomer": "C(=C/c1ccco1)/OCOc1ccccc1", "enthalpy_above_the_lowest_of_these_kj_per_mol": 0.0}

**C5H8BrNO2**

{"isomer": "CC(=O)N/C=C/[C@H](O)Br", "enthalpy_above_the_lowest_of_these_kj_per_mol": 5.9}
{"isomer": "CC(=O)N/C=C\\[C@H](O)Br", "enthalpy_above_the_lowest_of_these_kj_per_mol": 0.0}

**C15H18**

{"isomer": "C(=C/[C@H]1C[C@H]1C1CCC1)/c1ccccc1", "enthalpy_above_the_lowest_of_these_kj_per_mol": 6.3}
{"isomer": "C(=C\\[C@H]1C[C@H]1C1CCC1)/c1ccccc1", "enthalpy_above_the_lowest_of_these_kj_per_mol": 4.0}
{"isomer": "C(=C/[C@H]1C[C@@H]1C1CCC1)/c1ccccc1", "enthalpy_above_the_lowest_of_these_kj_per_mol": 2.7}
{"isomer": "C(=C\\[C@H]1C[C@@H]1C1CCC1)/c1ccccc1", "enthalpy_above_the_lowest_of_these_kj_per_mol": 0.0}